**Vibrations of CC(C)(C)[C@]1(/N=C/c2ccccc2CCO)CN[C@@H](C(F)F)S1, C17H24F2N2OS (computed, gas phase, harmonic)**

Harmonic vibrations (cm^-1): 28, 34, 47, 58, 66, 82, 88, 102, 116, 126, 151, 169, 196, 206, 220, 234, 245, 253, 260, 276, 282, 313, 319, 340, 358, 371, 396, 406, 421, 427, 444, 453, 466, 496, 510, 534, 550, 580, 584, 595, 636, 666, 759, 769, 779, 794, 823, 854, 879, 892, 902, 922, 950, 953, 963, 970, 974, 987, 1000, 1007, 1018, 1038, 1044, 1063, 1072, 1080, 1096, 1100, 1107, 1120, 1148, 1156, 1175, 1185, 1190, 1212, 1235, 1250, 1256, 1264, 1269, 1270, 1280, 1304, 1318, 1330, 1339, 1345, 1376, 1377, 1391, 1396, 1403, 1428, 1450, 1453, 1482, 1487, 1490, 1495, 1495, 1497, 1509, 1510, 1522, 1524, 1528, 1529, 1622, 1651, 1697, 3015, 3026, 3034, 3039, 3052, 3064, 3072, 3075, 3085, 3099, 3100, 3106, 3107, 3116, 3124, 3133, 3136, 3138, 3166, 3187, 3199, 3209, 3474, 3841
Zero-point energy: 1032 kJ/mol
Entropy at 298.15 K (vibrations below 60 cm^-1 counted as 60): 669.2 J/(mol K)
Rotational constants (GHz): 0.289, 0.207, 0.137